Computed enthalpies of isomers (isolated molecules, 298.15 K)

**C6H8O2 (±1.5 kJ/mol)**

| isomer | enthalpy above the lowest of these (kJ/mol) |
| --- | --- |
| C=CO[C@@H](C=C)C=O | 98 |
| CC#C[C@@H](C)C(=O)O | 0 |
| C#CC[C@@H](C=O)CO | 115 |
| C#CC[C@@H](C=O)OC | 166 |

**C3H6F2S (±1.2 kJ/mol)**

| isomer | enthalpy above the lowest of these (kJ/mol) |
| --- | --- |
| FC[C@@H](F)CS | 34 |
| FC(F)CCS | 0 |
| CSCC(F)F | 9 |

**C5H6BClN4O3 (±1 kJ/mol)**

| isomer | enthalpy above the lowest of these (kJ/mol) |
| --- | --- |
| C/C(=N\O)c1c(Cl)nnnc1B(O)O | 0 |
| C/C(=N/O)c1c(Cl)nnnc1B(O)O | 6 |

**C7H6N2O4 (±2 kJ/mol)**

| isomer | enthalpy above the lowest of these (kJ/mol) |
| --- | --- |
| O=Cc1cc(CO)nc(C(=O)O)n1 | 69 |
| CC(=O)Oc1ccnc(C(=O)O)n1 | 0 |